# Reaction enthalpies from bond strengths, calculated (gas phase, 298.15 K, bond dissociation enthalpies in kcal/mol, ±0.5 kcal/mol)

3-vinylpyridine (C=Cc1cccnc1) + ammonia (N) → C=CN + pyridine (c1ccncc1); broken C-C in 3-vinylpyridine (C=Cc1cccnc1) 116.3, N-H in ammonia (N) 107.2; formed C-N in C=CN 102.1, C-H in pyridine (c1ccncc1) 113.1; ΔH 223.5 - 215.2 = 8.3 kcal/mol